Computed bond lengths and angles (gas phase, atoms numbered as in the SMILES, hydrogens last)

**CC(=O)C[C@H]1[C@H]2CCC[C@H]21**

| bond | length (Å) |
| --- | --- |
| C1-C2 | 1.508 |
| C2=O3 | 1.212 |
| C2-C4 | 1.514 |
| C4-C5 | 1.519 |
| C5-C6 | 1.508 |
| C6-C7 | 1.516 |
| C7-C8 | 1.542 |
| C8-C9 | 1.538 |
| C9-C10 | 1.514 |
| C10-C5 | 1.513 |
| C10-C6 | 1.508 |
| C1-H11 | 1.085 |
| C1-H12 | 1.090 |
| C1-H13 | 1.090 |
| C4-H14 | 1.087 |
| C4-H15 | 1.093 |
| C5-H16 | 1.082 |
| C6-H17 | 1.080 |
| C7-H18 | 1.091 |
| C7-H19 | 1.091 |
| C8-H20 | 1.088 |
| C8-H21 | 1.088 |
| C9-H22 | 1.091 |
| C9-H23 | 1.091 |
| C10-H24 | 1.081 |

| angle | value (degrees) |
| --- | --- |
| C1-C2-O3 | 121.7 |
| C1-C2-C4 | 116.8 |
| O3-C2-C4 | 121.5 |
| C2-C4-C5 | 113.8 |
| C4-C5-C6 | 123.2 |
| C4-C5-C10 | 125.3 |
| C6-C5-C10 | 59.9 |
| C5-C6-C7 | 118.4 |
| C5-C6-C10 | 60.2 |
| C7-C6-C10 | 108.0 |
| C6-C7-C8 | 106.2 |
| C7-C8-C9 | 105.8 |
| C8-C9-C10 | 105.8 |
| C9-C10-C5 | 120.3 |

**CC(=O)C[C@@H]1[C@H]2CCC[C@H]21**

| bond | length (Å) |
| --- | --- |
| C1-C2 | 1.508 |
| C2=O3 | 1.210 |
| C2-C4 | 1.516 |
| C4-C5 | 1.500 |
| C5-C6 | 1.502 |
| C6-C7 | 1.513 |
| C7-C8 | 1.537 |
| C8-C9 | 1.537 |
| C9-C10 | 1.514 |
| C10-C5 | 1.503 |
| C10-C6 | 1.512 |
| C1-H11 | 1.090 |
| C1-H12 | 1.085 |
| C1-H13 | 1.090 |
| C4-H14 | 1.096 |
| C4-H15 | 1.094 |
| C5-H16 | 1.082 |
| C6-H17 | 1.082 |
| C7-H18 | 1.090 |
| C7-H19 | 1.092 |
| C8-H20 | 1.088 |
| C8-H21 | 1.089 |
| C9-H22 | 1.091 |
| C9-H23 | 1.092 |
| C10-H24 | 1.082 |

| angle | value (degrees) |
| --- | --- |
| C1-C2-O3 | 121.9 |
| C1-C2-C4 | 116.1 |
| O3-C2-C4 | 122.1 |
| C2-C4-C5 | 113.6 |
| C4-C5-C6 | 118.0 |
| C4-C5-C10 | 118.4 |
| C6-C5-C10 | 60.4 |
| C5-C6-C7 | 117.5 |
| C5-C6-C10 | 59.8 |
| C7-C6-C10 | 108.0 |
| C6-C7-C8 | 104.6 |
| C7-C8-C9 | 105.1 |
| C8-C9-C10 | 104.7 |
| C9-C10-C5 | 117.3 |

**CC(=O)O[C@@H]1[C@H]2CCC[C@H]21**

| bond | length (Å) |
| --- | --- |
| C1-C2 | 1.499 |
| C2=O3 | 1.202 |
| C2-O4 | 1.351 |
| O4-C5 | 1.415 |
| C5-C6 | 1.489 |
| C6-C7 | 1.514 |
| C7-C8 | 1.538 |
| C8-C9 | 1.538 |
| C9-C10 | 1.513 |
| C10-C5 | 1.494 |
| C10-C6 | 1.519 |
| C1-H11 | 1.087 |
| C1-H12 | 1.084 |
| C1-H13 | 1.089 |
| C5-H14 | 1.081 |
| C6-H15 | 1.080 |
| C7-H16 | 1.090 |
| C7-H17 | 1.091 |
| C8-H18 | 1.090 |
| C8-H19 | 1.088 |
| C9-H20 | 1.091 |
| C9-H21 | 1.090 |
| C10-H22 | 1.080 |

| angle | value (degrees) |
| --- | --- |
| C1-C2-O3 | 125.7 |
| C1-C2-O4 | 110.7 |
| O3-C2-O4 | 123.5 |
| C2-O4-C5 | 114.6 |
| O4-C5-C6 | 113.9 |
| O4-C5-C10 | 116.5 |
| C6-C5-C10 | 61.2 |
| C5-C6-C7 | 116.6 |
| C5-C6-C10 | 59.6 |
| C7-C6-C10 | 107.7 |
| C6-C7-C8 | 104.7 |
| C7-C8-C9 | 105.4 |
| C8-C9-C10 | 104.5 |
| C9-C10-C5 | 116.7 |

**CC(C)[C@@H]1[C@H]2CCC[C@H]21**

| bond | length (Å) |
| --- | --- |
| C1-C2 | 1.524 |
| C2-C3 | 1.524 |
| C2-C4 | 1.509 |
| C4-C5 | 1.502 |
| C5-C6 | 1.514 |
| C6-C7 | 1.537 |
| C7-C8 | 1.537 |
| C8-C9 | 1.513 |
| C9-C4 | 1.502 |
| C9-C5 | 1.513 |
| C1-H10 | 1.090 |
| C1-H11 | 1.090 |
| C1-H12 | 1.092 |
| C2-H13 | 1.095 |
| C3-H14 | 1.090 |
| C3-H15 | 1.092 |
| C3-H16 | 1.090 |
| C4-H17 | 1.086 |
| C5-H18 | 1.082 |
| C6-H19 | 1.092 |
| C6-H20 | 1.091 |
| C7-H21 | 1.088 |
| C7-H22 | 1.089 |
| C8-H23 | 1.091 |
| C8-H24 | 1.092 |
| C9-H25 | 1.082 |

| angle | value (degrees) |
| --- | --- |
| C1-C2-C3 | 111.0 |
| C1-C2-C4 | 110.8 |
| C3-C2-C4 | 110.8 |
| C2-C4-C5 | 118.8 |
| C2-C4-C9 | 118.8 |
| C5-C4-C9 | 60.5 |
| C4-C5-C6 | 117.9 |
| C4-C5-C9 | 59.8 |
| C6-C5-C9 | 107.9 |
| C5-C6-C7 | 104.7 |
| C6-C7-C8 | 105.1 |
| C7-C8-C9 | 104.7 |
| C8-C9-C4 | 117.9 |
| C8-C9-C5 | 107.8 |

**CC[C@H]1[C@@H]2CCC[C@H]12**

| bond | length (Å) |
| --- | --- |
| C1-C2 | 1.523 |
| C2-C3 | 1.506 |
| C3-C4 | 1.504 |
| C4-C5 | 1.513 |
| C5-C6 | 1.537 |
| C6-C7 | 1.537 |
| C7-C8 | 1.514 |
| C8-C3 | 1.502 |
| C8-C4 | 1.513 |
| C1-H9 | 1.090 |
| C1-H10 | 1.089 |
| C1-H11 | 1.090 |
| C2-H12 | 1.093 |
| C2-H13 | 1.093 |
| C3-H14 | 1.085 |
| C4-H15 | 1.082 |
| C5-H16 | 1.091 |
| C5-H17 | 1.092 |
| C6-H18 | 1.090 |
| C6-H19 | 1.089 |
| C7-H20 | 1.091 |
| C7-H21 | 1.092 |
| C8-H22 | 1.081 |

| angle | value (degrees) |
| --- | --- |
| C1-C2-C3 | 112.2 |
| C2-C3-C4 | 118.2 |
| C2-C3-C8 | 119.0 |
| C4-C3-C8 | 60.4 |
| C3-C4-C5 | 117.9 |
| C3-C4-C8 | 59.7 |
| C5-C4-C8 | 107.8 |
| C4-C5-C6 | 104.7 |
| C5-C6-C7 | 105.1 |
| C6-C7-C8 | 104.7 |
| C7-C8-C3 | 117.7 |
| C7-C8-C4 | 107.8 |
| C3-C8-C4 | 59.8 |

**CO[C@@H]1[C@H]2CCC[C@H]21**

| bond | length (Å) |
| --- | --- |
| C1-O2 | 1.412 |
| O2-C3 | 1.392 |
| C3-C4 | 1.504 |
| C4-C5 | 1.514 |
| C5-C6 | 1.538 |
| C6-C7 | 1.537 |
| C7-C8 | 1.513 |
| C8-C3 | 1.489 |
| C8-C4 | 1.519 |
| C1-H9 | 1.093 |
| C1-H10 | 1.094 |
| C1-H11 | 1.086 |
| C3-H12 | 1.088 |
| C4-H13 | 1.081 |
| C5-H14 | 1.091 |
| C5-H15 | 1.092 |
| C6-H16 | 1.090 |
| C6-H17 | 1.088 |
| C7-H18 | 1.091 |
| C7-H19 | 1.090 |
| C8-H20 | 1.080 |

| angle | value (degrees) |
| --- | --- |
| C1-O2-C3 | 111.4 |
| O2-C3-C4 | 117.2 |
| O2-C3-C8 | 115.0 |
| C4-C3-C8 | 61.0 |
| C3-C4-C5 | 117.8 |
| C3-C4-C8 | 59.0 |
| C5-C4-C8 | 107.8 |
| C4-C5-C6 | 104.6 |
| C5-C6-C7 | 105.3 |
| C6-C7-C8 | 104.7 |
| C7-C8-C3 | 117.6 |
| C7-C8-C4 | 107.8 |
| C3-C8-C4 | 60.0 |